Calculated geometry (isolated molecules, Å, at the energy minimum)

25
C11H11N3
C -3.07 0.99 -0.69
H -0.92 -2.27 -0.72
H -1.45 -0.58 1.01
H -2.38 -1.61 -0.89
H 0.86 -0.63 -1.91
H -3.40 2.00 -0.95
C 3.24 -0.08 0.44
C 2.68 -0.32 -0.81
H -1.06 1.24 -1.38
H -3.32 0.35 -1.53
C 1.30 -0.43 -0.94
C 4.66 0.04 0.58
C -1.03 -0.38 0.02
C 2.41 0.05 1.56
N -1.39 -1.41 -0.95
C -3.82 0.55 0.48
H 3.32 -0.42 -1.67
N 5.81 0.14 0.69
H 2.85 0.24 2.53
H 0.40 0.03 2.29
C 0.47 -0.31 0.17
N -4.37 0.17 1.42
C -1.56 0.98 -0.45
H -1.30 1.73 0.29
C 1.04 -0.06 1.42

Structure: N#CCC[C@@H](N)c1ccc(C#N)cc1

19
C4H10ClNO2S
H 1.70 -1.46 -2.00
H 1.11 0.61 -0.61
H -1.13 -0.72 0.79
H 1.02 0.48 1.15
N -0.68 -0.17 0.07
C 1.28 -2.07 -1.20
O -1.00 1.68 -1.52
H 1.77 -3.04 -1.20
H -2.07 3.13 0.67
H -0.36 2.67 0.89
O -2.94 0.64 -0.34
C 0.77 -0.02 0.21
H 2.51 -1.23 0.36
Cl -1.76 1.68 2.51
S -1.59 1.09 -0.37
H 0.22 -2.22 -1.42
C -1.39 2.32 0.91
C 1.45 -1.38 0.15
H 1.07 -2.01 0.95

Structure: CCCNS(=O)(=O)CCl